## Computed conformers of C#Cc1[nH]ncc1O[C@@H]1CCC[C@H](C=C)C1 (isolated molecules, atoms numbered as in the SMILES, hydrogens last, ±0.4 kJ/mol)

| conformer | shape | ΔE (kJ/mol) |
| --- | --- | --- |
| 1 | C6-C7-O8-C9 4°; C7-O8-C9-C10 -161°; C12-C13-C14-C15 118°; O8 on C9 equatorial; C14 on C13 equatorial | 0.0 |
| 2 | C6-C7-O8-C9 -7°; C7-O8-C9-C10 -75°; C12-C13-C14-C15 118°; O8 on C9 equatorial; C14 on C13 equatorial | 0.1 |
| 3 | C6-C7-O8-C9 123°; C7-O8-C9-C10 -69°; C12-C13-C14-C15 118°; O8 on C9 equatorial; C14 on C13 equatorial | 0.9 |
| 4 | C6-C7-O8-C9 4°; C7-O8-C9-C10 -162°; C12-C13-C14-C15 -122°; O8 on C9 equatorial; C14 on C13 equatorial | 1.0 |